Calculated molecules in contact (isolated molecules, best geometry found, against the relaxed molecules far apart, ±0.004 eV):

| pair | binding energy (eV) | closest contact |
| --- | --- | --- |
| C#C/C=C/Cl with dimethyl ether, COC | 0.164 | H···O 2.21 Å |
| water, O with hydrogen fluoride, F | 0.377 | O···H 1.71 Å |
| C=C[C@@H](O)CC with acetaldehyde, CC=O | 0.278 | H···O 1.92 Å |
| CS[C@@H](O)CCl with dimethyl ether, COC | 0.340 | H···O 1.81 Å |
| tetramethylammonium, C[N+](C)(C)C with methanol, CO | 0.485 | H···O 2.32 Å |
| N#CCC(N)=O with ethanol, CCO | 0.444 | O···H 1.92 Å |